Isomers (computed, gas phase, 298.15 K)

C4H5BN6O4 (±3 kJ/mol):

isomer: enthalpy above the lowest of these (kJ/mol)
- OB(O)c1n[nH]c(COc2nnon2)n1: 0.0
- OB(O)[C@H](Nc1nnno1)c1ncon1: 20.5

C6H7BrO4 (±0.9 kJ/mol):

- CC(=O)O/C=C/C(=O)OCBr: 0.0
- CC(=O)O/C=C\C(=O)OCBr: 7.7

C13H18N4 (±3 kJ/mol):

- CC(C)(C)c1nc[nH]c1CCc1cccnn1: 0.0
- CC(C)c1ncnc(C#C[C@H]2CCCNC2)n1: 87.4
- C(=N/c1nnc[nH]1)/[C@H]1CC[C@@H]2C[C@H]3CC[C@@]23C1: 149.2

C12H14O2 (±1 kJ/mol):

- COc1ccc(/C(=C/O)C2CC2)cc1: 0.0
- COc1ccc(/C(=C\O)C2CC2)cc1: 2.6

C7H9NO3S (±2 kJ/mol):

- CC(=O)OCSC(=O)CCC#N: 0.0
- NS(=O)(=O)c1cccc(CO)c1: 40.1
- COC(=O)c1ccc([S@](C)=O)[nH]1: 74.9
- CS(=O)(=O)c1cc(CO)ccn1: 78.8
- C=C[C@H](OC(=O)CC#N)[S@@](C)=O: 161.7
- CS(=O)(=O)c1coc(C2CC2)n1: 168.0

C7H13NO2 (±1.9 kJ/mol):

- COC(=O)C(=N)CC(C)C: 0.0
- C=CC[C@H](CN)OC(C)=O: 17.5
- CC[C@](O)(CCC#N)OC: 23.0
- C=C(C)CN(C=O)CCO: 41.1
- C=C[C@H](CO)O/C=C\CN: 164.0
- C[C@H](CC[N+](=O)[O-])C1CC1: 308.8

C5H8N2 (±1.4 kJ/mol):

- CCc1cc[nH]n1: 0.0
- N#C[C@H]1CCNC1: 11.2
- CC[N@]1C[C@@H]1C#N: 111.5
- C/C=C/CC=[N+]=[N-]: 179.4
- C#CCC/N=N/C: 262.1

C16H16OS (±1.2 kJ/mol):

- C=C(CO/C=C\c1ccc(C)cc1)c1cccs1: 0.0
- C=C(CO/C=C/c1ccc(C)cc1)c1cccs1: 1.9